Calculated positions (Å), relaxed molecules. Atoms in the order of the SMILES, hydrogens last

28
C11H14O2Si
O 1.05 3.70 -1.57
C 1.21 2.56 -1.97
Si 0.67 2.14 -3.76
C 1.77 1.51 -1.02
C 0.86 1.37 0.19
C -0.51 0.90 -0.21
O -0.84 0.83 -1.38
C -1.45 0.47 0.90
C -1.08 -0.93 1.35
C -0.50 -1.15 2.60
C -0.14 -2.44 2.99
C -0.35 -3.51 2.13
C -0.93 -3.29 0.88
C -1.28 -2.01 0.49
H -0.73 2.55 -3.93
H 1.53 2.92 -4.67
H 0.84 0.70 -4.05
H 2.76 1.85 -0.71
H 1.88 0.55 -1.53
H 0.74 2.34 0.68
H 1.27 0.69 0.94
H -2.46 0.49 0.51
H -1.37 1.16 1.74
H -0.34 -0.32 3.27
H 0.30 -2.60 3.96
H -0.08 -4.51 2.44
H -1.09 -4.13 0.21
H -1.72 -1.84 -0.48

Bonds of each atom but hydrogen, with their lengths:
O1: C2 1.22
C2: O1 1.22, Si3 1.92, C4 1.52
Si3: C2 1.92, H15 1.47, H16 1.48, H17 1.48
C4: C2 1.52, C5 1.52, H18 1.09, H19 1.09
C5: C4 1.52, C6 1.50, H20 1.09, H21 1.09
C6: C5 1.50, O7 1.22, C8 1.52
O7: C6 1.22
C8: C6 1.52, C9 1.52, H22 1.08, H23 1.09
C9: C8 1.52, C10 1.40, C14 1.39
C10: C9 1.40, C11 1.39, H24 1.08
C11: C10 1.39, C12 1.39, H25 1.08
C12: C11 1.39, C13 1.40, H26 1.08
C13: C12 1.40, C14 1.38, H27 1.09
C14: C9 1.39, C13 1.38, H28 1.08

Double bonds: O1=C2, C6=O7
Aromatic bonds: C9:C10, C9:C14, C10:C11, C11:C12, C12:C13, C13:C14

SMILES: O=C([SiH3])CCC(=O)Cc1ccccc1

---

27
C12H14O
C 0.42 -2.68 -1.13
C 0.44 -1.48 -1.71
C 0.28 -1.33 -3.20
C 0.69 -0.23 -0.98
C 0.24 0.12 0.25
C 0.68 1.38 0.84
C 0.39 1.97 2.04
C 1.15 3.18 2.08
C 1.83 3.24 0.91
O 1.57 2.15 0.15
C -0.69 -0.68 1.09
C -1.93 -1.28 0.51
C -2.05 -0.10 1.43
H 0.26 -3.58 -1.71
H 0.57 -2.80 -0.06
H -0.60 -0.73 -3.43
H 1.14 -0.80 -3.62
H 0.19 -2.29 -3.69
H 1.30 0.49 -1.50
H -0.28 1.59 2.78
H 1.17 3.91 2.87
H 2.52 3.95 0.49
H -0.22 -1.24 1.89
H -2.11 -1.11 -0.54
H -2.24 -2.25 0.87
H -2.43 -0.26 2.43
H -2.30 0.85 0.99

Bonds of each atom but hydrogen, with their lengths:
C1: C2 1.33, H14 1.08, H15 1.09
C2: C1 1.33, C3 1.51, C4 1.47
C3: C2 1.51, H16 1.09, H17 1.09, H18 1.08
C4: C2 1.47, C5 1.36, H19 1.08
C5: C4 1.36, C6 1.46, C11 1.49
C6: C5 1.46, C7 1.37, O10 1.36
C7: C6 1.37, C8 1.43, H20 1.07
C8: C7 1.43, C9 1.35, H21 1.08
C9: C8 1.35, O10 1.35, H22 1.08
O10: C6 1.36, C9 1.35
C11: C5 1.49, C12 1.49, C13 1.52, H23 1.08
C12: C11 1.49, C13 1.50, H24 1.08, H25 1.08
C13: C11 1.52, C12 1.50, H26 1.08, H27 1.08

Double bonds: C1=C2, C4=C5
Aromatic bonds: C6:C7, C6:O10, C7:C8, C8:C9, C9:O10

C4=C5 E: C2 and C6 on opposite sides

SMILES: C=C(C)/C=C(/c1ccco1)C1CC1

---

24
C11H11NO
N -3.79 1.95 1.31
C -2.73 1.10 1.00
C -2.51 -0.05 1.76
C -1.50 -0.93 1.42
C -0.66 -0.69 0.32
C 0.40 -1.65 0.01
C 1.63 -1.40 -0.49
C 2.18 -0.08 -0.68
C 3.34 0.23 -1.32
C 4.23 -0.72 -1.99
O 4.03 -1.90 -2.16
C -0.91 0.45 -0.45
C -1.93 1.33 -0.11
H -4.09 1.92 2.27
H -3.68 2.90 0.98
H -3.14 -0.26 2.62
H -1.34 -1.82 2.02
H 0.16 -2.69 0.22
H 2.27 -2.24 -0.73
H 1.64 0.74 -0.23
H 3.66 1.26 -1.33
H 5.17 -0.27 -2.36
H -0.33 0.63 -1.34
H -2.12 2.20 -0.73

Bonds of each atom but hydrogen, with their lengths:
N1: C2 1.39, H14 1.01, H15 1.01
C2: N1 1.39, C3 1.40, C13 1.39
C3: C2 1.40, C4 1.38, H16 1.09
C4: C3 1.38, C5 1.40, H17 1.09
C5: C4 1.40, C6 1.46, C12 1.40
C6: C5 1.46, C7 1.35, H18 1.09
C7: C6 1.35, C8 1.44, H19 1.08
C8: C7 1.44, C9 1.36, H20 1.08
C9: C8 1.36, C10 1.46, H21 1.08
C10: C9 1.46, O11 1.21, H22 1.11
O11: C10 1.21
C12: C5 1.40, C13 1.39, H23 1.08
C13: C2 1.39, C12 1.39, H24 1.09

Double bonds: C6=C7, C8=C9, C10=O11
Aromatic bonds: C2:C3, C2:C13, C3:C4, C4:C5, C5:C12, C12:C13

C6=C7 Z: C5 and C8 on the same side
C8=C9 Z: C7 and C10 on the same side

SMILES: Nc1ccc(/C=C\C=C/C=O)cc1